**Computed electron affinities of radicals (gas phase, 298.15 K, from a machine-learned potential, ±1.9 kJ/mol)**

radical: anion | electron affinity (kJ/mol)
[CH2]C(=O)OCC(C)C: [CH2-]C(=O)OCC(C)C | 171.4